Enthalpies of homolysis, calculated (gas phase, 298.15 K, some bonds left out, ±0.02 eV)

**C#CCC(O)(O)C#CC**

bond: radicals formed | enthalpy of homolysis (eV)
- C-H: [C]#CCC(O)(O)C#CC + hydrogen atom ([H]) | 5.777
- C-C: [C]#C + [CH2]C(O)(O)C#CC | 5.511
- C-C: [C]#CC(O)(O)CC#C + methyl radical ([CH3]) | 5.494
- C-C: C#CC[C](O)O + [C]#CC | 5.107
- O-H: C#CCC([O])(O)C#CC + hydrogen atom ([H]) | 4.769
- C-H: C#C[CH]C(O)(O)C#CC + hydrogen atom ([H]) | 4.008
- C-H: C#CCC(O)(O)C#C[CH2] + hydrogen atom ([H]) | 3.973
- C-O: C#CC[C](O)C#CC + hydroxyl radical ([OH]) | 3.845
- C-C: C#C[CH2] + CC#C[C](O)O | 3.015

**CN(C)N1CCN(C(C)(C)C)CC1**

- C-H: [CH2]C(C)(C)N1CCN(N(C)C)CC1 + hydrogen atom ([H]) | 4.391
- C-H: CN(C)N1[CH]CN(C(C)(C)C)CC1 + hydrogen atom ([H]) | 4.042
- C-H: [CH2]N(C)N1CCN(C(C)(C)C)CC1 + hydrogen atom ([H]) | 4.013
- C-H: CN(C)N1C[CH]N(C(C)(C)C)CC1 + hydrogen atom ([H]) | 4.011
- C-C: C[C](C)N1CCN(N(C)C)CC1 + methyl radical ([CH3]) | 3.510
- C-N: CN(C)N1CC[N]CC1 + tert-butyl radical (C[C](C)C) | 3.318
- C-N: methyl radical ([CH3]) + C[N]N1CCN(C(C)(C)C)CC1 | 2.762
- N-N: C[N]C + CC(C)(C)N1CC[N]CC1 | 2.505

**O=C=CCCc1ccccc1**

- C-H: O=C=CCCc1cc[c]cc1 + hydrogen atom ([H]) | 4.896
- C-H: O=C=CCCc1[c]cccc1 + hydrogen atom ([H]) | 4.889
- C-H: O=C=CCCc1c[c]ccc1 + hydrogen atom ([H]) | 4.880
- C-C: [CH2]CC=C=O + phenyl radical ([c]1ccccc1) | 4.487
- C-H: O=C=[C]CCc1ccccc1 + hydrogen atom ([H]) | 4.377
- C-C: [CH]=C=O + [CH2]Cc1ccccc1 | 4.028
- C-H: O=C=C[CH]Cc1ccccc1 + hydrogen atom ([H]) | 3.873
- C-H: O=C=CC[CH]c1ccccc1 + hydrogen atom ([H]) | 3.861
- C-C: [CH2]C=C=O + benzyl radical ([CH2]c1ccccc1) | 2.884

**COOC(=O)C[N+](=O)[O-]**

- C-H: COOC(=O)[CH][N+](=O)[O-] + hydrogen atom ([H]) | 4.320
- C-O: CO[O] + O=[C]C[N+](=O)[O-] | 3.327
- C-O: methyl radical ([CH3]) + [O]OC(=O)C[N+](=O)[O-] | 3.304
- C-N: [CH2]C(=O)OOC + O=[N+][O-] | 2.210
- O-O: methoxy radical (C[O]) + [O]C(=O)C[N+](=O)[O-] | 1.692

**CC(=O)CNS(=O)(=O)c1cccc(C(C)=O)c1**

- C-H: CC(=O)CNS(=O)(=O)c1[c]ccc(C(C)=O)c1 + hydrogen atom ([H]) | 4.983
- C-H: CC(=O)CNS(=O)(=O)c1[c]c(C(C)=O)ccc1 + hydrogen atom ([H]) | 4.925
- C-H: CC(=O)CNS(=O)(=O)c1c[c]cc(C(C)=O)c1 + hydrogen atom ([H]) | 4.918
- C-H: CC(=O)CNS(=O)(=O)c1cc[c]c(C(C)=O)c1 + hydrogen atom ([H]) | 4.872
- N-H: CC(=O)C[N]S(=O)(=O)c1cccc(C(C)=O)c1 + hydrogen atom ([H]) | 4.558
- C-C: CC(=O)CNS(=O)(=O)c1c[c]ccc1 + acetyl radical (C[C]=O) | 4.278
- C-H: [CH2]C(=O)CNS(=O)(=O)c1cccc(C(C)=O)c1 + hydrogen atom ([H]) | 4.209
- C-H: [CH2]C(=O)c1cccc(S(=O)(=O)NCC(C)=O)c1 + hydrogen atom ([H]) | 4.173
- C-C: methyl radical ([CH3]) + CC(=O)c1cccc(S(=O)(=O)NC[C]=O)c1 | 3.808
- C-C: CC(=O)CNS(=O)(=O)c1cccc([C]=O)c1 + methyl radical ([CH3]) | 3.742
- C-S: CC(=O)CN[S](=O)=O + CC(=O)c1c[c]ccc1 | 3.741
- C-N: [CH2]C(C)=O + CC(=O)c1cccc(S([NH])(=O)=O)c1 | 3.723
- C-H: CC(=O)[CH]NS(=O)(=O)c1cccc(C(C)=O)c1 + hydrogen atom ([H]) | 3.641
- C-C: acetyl radical (C[C]=O) + [CH2]NS(=O)(=O)c1cccc(C(C)=O)c1 | 3.503
- N-S: CC(=O)C[NH] + CC(=O)c1cccc([S](=O)=O)c1 | 3.300

**COCc1cccc(OP(=O)(O)O)c1**

- O-P: COCc1cccc(O[P](=O)O)c1 + hydroxyl radical ([OH]) | 5.340
- O-H: COCc1cccc(OP([O])(=O)O)c1 + hydrogen atom ([H]) | 5.002
- C-H: COCc1cc[c]c(OP(=O)(O)O)c1 + hydrogen atom ([H]) | 4.990
- C-H: COCc1[c]c(OP(=O)(O)O)ccc1 + hydrogen atom ([H]) | 4.975
- C-H: COCc1[c]ccc(OP(=O)(O)O)c1 + hydrogen atom ([H]) | 4.923
- C-H: COCc1c[c]cc(OP(=O)(O)O)c1 + hydrogen atom ([H]) | 4.891
- C-O: COCc1c[c]ccc1 + [O]P(=O)(O)O | 4.618
- C-C: [CH2]OC + O=P(O)(O)Oc1c[c]ccc1 | 4.305
- C-H: [CH2]OCc1cccc(OP(=O)(O)O)c1 + hydrogen atom ([H]) | 4.190
- O-P: COCc1cccc([O])c1 + O=[P](O)O | 3.952
- C-O: methyl radical ([CH3]) + [O]Cc1cccc(OP(=O)(O)O)c1 | 3.623
- C-H: CO[CH]c1cccc(OP(=O)(O)O)c1 + hydrogen atom ([H]) | 3.596
- C-O: methoxy radical (C[O]) + [CH2]c1cccc(OP(=O)(O)O)c1 | 3.160

**FC(F)(F)C=CCC1CC1**

- C-F: fluorine atom ([F]) + F[C](F)C=CCC1CC1 | 5.085
- C-H: FC(F)(F)[C]=CCC1CC1 + hydrogen atom ([H]) | 4.943
- C-C: F[C](F)F + [CH]=CCC1CC1 | 4.798
- C-H: FC(F)(F)C=[C]CC1CC1 + hydrogen atom ([H]) | 4.751
- C-H: FC(F)(F)C=CCC1[CH]C1 + hydrogen atom ([H]) | 4.730
- C-H: FC(F)(F)C=CC[C]1CC1 + hydrogen atom ([H]) | 4.625
- C-C: [CH]=CC(F)(F)F + [CH2]C1CC1 | 4.379
- C-C: [CH2]C=CC(F)(F)F + [CH]1CC1 | 3.692
- C-H: FC(F)(F)C=C[CH]C1CC1 + hydrogen atom ([H]) | 3.635

**CC#Cc1ccc(C#N)s1**

- C-C: [C]#CC + N#Cc1cc[c]s1 | 6.273
- C-C: CC#Cc1cc[c]s1 + [C]#N | 5.935
- C-C: methyl radical ([CH3]) + [C]#Cc1ccc(C#N)s1 | 5.330
- C-H: CC#Cc1[c]cc(C#N)s1 + hydrogen atom ([H]) | 5.080
- C-H: CC#Cc1c[c]c(C#N)s1 + hydrogen atom ([H]) | 5.078
- C-H: [CH2]C#Cc1ccc(C#N)s1 + hydrogen atom ([H]) | 3.802